## Conformers (computed, gas phase, atoms numbered as in the SMILES, hydrogens last, machine-learned potential, ±0.004 eV)

### CN(/C=C\c1ccc(Cl)cc1)Cc1ccccc1

conformer	shape	ΔE (eV)
1	C1-N2-C3-C4 -14°; C3-C4-C5-C6 -45°; C1-N2-C12-C13 73°; N2-C12-C13-C14 -93°	0.000
2	C1-N2-C3-C4 -178°; C3-C4-C5-C6 26°; C1-N2-C12-C13 75°; N2-C12-C13-C14 -163°	0.000
3	C1-N2-C3-C4 -171°; C3-C4-C5-C6 -158°; C1-N2-C12-C13 -64°; N2-C12-C13-C14 -85°	0.024
4	C1-N2-C3-C4 -169°; C3-C4-C5-C6 24°; C1-N2-C12-C13 -58°; N2-C12-C13-C14 -78°	0.028
5	C1-N2-C3-C4 59°; C3-C4-C5-C6 22°; C1-N2-C12-C13 -169°; N2-C12-C13-C14 48°	0.031

### CN(/C=C/c1ccc(F)cc1)CC1CC1

conformer	shape	ΔE (eV)
1	C1-N2-C3-C4 -5°; C3-C4-C5-C6 23°; C1-N2-C12-C13 -66°; N2-C12-C13-C14 159°	0.000
2	C1-N2-C3-C4 7°; C3-C4-C5-C6 172°; C1-N2-C12-C13 68°; N2-C12-C13-C14 -157°	0.005
3	C1-N2-C3-C4 5°; C3-C4-C5-C6 -22°; C1-N2-C12-C13 66°; N2-C12-C13-C14 153°	0.007
4	C1-N2-C3-C4 -152°; C3-C4-C5-C6 23°; C1-N2-C12-C13 69°; N2-C12-C13-C14 -90°	0.037